Interaction energies (calculated, gas phase, molecules kept rigid in the shapes that they have in contact, zero with the same shapes far apart, from a machine-learned potential, ±0.1 kcal/mol):

CCCO and COC, H···O:

distance (Å): energy (kcal/mol)
- 1.51: -1.8
- 1.71: -5.7
- 1.91: -6.5
- 2.11: -6.1
- 2.31: -5.3
- 2.61: -3.9
- 2.91: -2.9
- 3.41: -1.7
- 3.91: -1.1
- 4.91: -0.5
- 5.91: -0.2
- 7.91: -0.1

c1ccncc1 and c1ccc2ccccc2c1, C···C:

- 3.02: -2.1
- 3.22: -4.5
- 3.42: -5.0
- 3.62: -4.7
- 3.82: -4.1
- 4.12: -3.1
- 4.42: -2.3
- 4.92: -1.3
- 5.42: -0.7
- 6.42: -0.3
- 7.42: -0.1
- 9.42: 0.0